# Geometry and vibrations (computed, gas phase, Å, at the energy minimum)

## COC(=O)[C@@H]1C[C@@H]2CNC[C@@H]2C[C@H]1/C=N/O, C11H18N2O3

34
C11H18N2O3
C 2.441 1.567 0.693
H 0.616 -0.644 1.424
N -2.454 -0.989 1.736
H -2.702 -3.453 -2.547
O -3.294 -1.334 2.806
H -1.154 -0.466 3.230
C -1.343 -0.540 2.160
C -0.835 -1.816 -0.512
C 0.988 2.007 0.466
H 0.213 -0.049 -2.216
H 2.103 3.122 -1.807
C 0.470 0.159 -1.176
H -4.074 -1.667 2.358
C -0.654 -0.340 -0.259
O -1.755 -2.046 -1.460
O -0.189 -2.688 0.013
H -0.083 2.224 -1.418
H 1.374 -0.414 -0.948
H 0.951 3.096 0.553
H 2.486 0.535 1.048
C -0.293 -0.078 1.200
H -0.982 1.947 1.307
H 2.924 2.192 1.445
C -1.939 -3.429 -1.777
H -2.263 -3.975 -0.895
H 2.292 1.541 -2.562
H 3.559 0.838 -0.866
H 0.285 1.579 2.461
C 0.746 1.648 -1.003
H -1.010 -3.862 -2.141
C 2.086 2.046 -1.618
H -1.587 0.167 -0.509
C -0.033 1.417 1.428
N 3.110 1.705 -0.615

Frequencies (harmonic, cm-1): 42, 59, 68, 81, 101, 113, 147, 163, 180, 196, 216, 263, 280, 310, 324, 345, 362, 389, 448, 466, 489, 594, 614, 703, 721, 749, 760, 782, 799, 858, 906, 915, 934, 950, 954, 966, 976, 1002, 1030, 1040, 1068, 1077, 1098, 1103, 1123, 1151, 1167, 1185, 1191, 1203, 1223, 1231, 1246, 1256, 1273, 1280, 1302, 1320, 1330, 1346, 1351, 1358, 1374, 1387, 1405, 1408, 1422, 1441, 1454, 1479, 1493, 1496, 1498, 1508, 1515, 1532, 1706, 1789, 3018, 3023, 3028, 3030, 3035, 3038, 3054, 3063, 3064, 3071, 3072, 3085, 3088, 3111, 3144, 3177, 3571, 3846
Zero-point energy: 769 kJ/mol
Entropy at 298.15 K (vibrations below 60 cm^-1 counted as 60): 528.6 J/(mol K)
Rotational constants (GHz): 0.789, 0.365, 0.280

## COC(=O)[C@@H]1C[C@@H]2CNC[C@H]2C[C@H]1/C=N\O, C11H18N2O3

34
C11H18N2O3
H 1.557 -4.754 0.196
C -1.088 0.639 -1.427
H 0.768 -0.378 -1.810
C -0.365 1.376 0.854
C 1.383 -4.260 1.147
C -1.309 1.334 -2.763
H -2.317 2.883 -0.380
C 0.929 -2.194 0.159
H -2.098 0.879 -3.361
H -0.644 -1.418 -1.951
H -0.029 -1.101 2.767
H 0.085 2.165 1.457
C -0.212 -0.594 -1.379
N 1.404 0.163 3.277
H -1.357 1.166 1.268
O 1.988 -2.251 -0.413
H 0.512 1.974 -0.997
O 0.478 -3.160 0.977
C 0.514 0.116 0.961
H -0.930 3.902 -0.790
H -2.602 2.938 -2.644
O 2.212 1.179 2.739
C -1.395 2.933 -0.971
C -0.029 -1.029 0.080
H 2.761 1.417 3.490
C 0.619 -0.317 2.392
N -1.642 2.733 -2.414
C -0.490 1.770 -0.601
H -2.068 0.400 -0.993
H 1.516 0.372 0.607
H -0.388 1.308 -3.352
H -0.990 -1.352 0.488
H 0.898 -4.930 1.847
H 2.331 -3.907 1.544

Frequencies (harmonic, cm-1): 26, 46, 60, 74, 97, 106, 154, 157, 189, 210, 219, 257, 272, 324, 335, 351, 392, 405, 439, 495, 540, 578, 607, 616, 694, 753, 758, 780, 811, 871, 885, 917, 926, 938, 940, 981, 985, 1015, 1055, 1075, 1085, 1087, 1108, 1124, 1135, 1160, 1169, 1176, 1186, 1197, 1210, 1216, 1226, 1274, 1283, 1298, 1306, 1322, 1331, 1342, 1352, 1364, 1366, 1375, 1397, 1402, 1414, 1420, 1447, 1478, 1494, 1496, 1499, 1508, 1522, 1530, 1706, 1793, 2981, 2990, 3005, 3018, 3021, 3036, 3045, 3063, 3067, 3077, 3084, 3087, 3093, 3150, 3168, 3181, 3579, 3845
Zero-point energy: 769 kJ/mol
Entropy at 298.15 K (vibrations below 60 cm^-1 counted as 60): 529.4 J/(mol K)
Rotational constants (GHz): 0.755, 0.356, 0.264

## O/N=C/C#Cc1ncc(C(F)(F)F)nc1CC(F)(F)F, C10H5F6N3O

25
C10H5F6N3O
C -0.612 -0.664 0.289
C -0.235 -0.248 1.601
C -1.567 -1.937 -3.555
H -2.857 -2.504 -1.162
C 0.914 2.122 -0.886
C 0.135 -0.251 -0.835
N 1.648 1.207 4.099
C 0.152 0.130 2.682
F 1.980 2.917 -0.757
H 2.023 0.442 -1.511
H 2.694 2.009 5.403
F -2.659 -2.708 -3.561
F -0.565 -2.652 -4.065
N -0.187 -0.673 -2.052
F 0.019 2.497 0.035
C 0.550 0.554 3.977
N -1.676 -1.464 0.172
C 1.312 0.673 -0.722
F 0.375 2.360 -2.082
C -1.997 -1.860 -1.058
F -1.790 -0.911 -4.371
H 1.794 0.580 0.248
O 1.862 1.528 5.430
C -1.245 -1.470 -2.157
H -0.068 0.323 4.838

Frequencies (harmonic, cm-1): 21, 24, 29, 37, 52, 54, 80, 109, 137, 167, 174, 231, 242, 279, 296, 314, 382, 402, 421, 426, 449, 464, 474, 499, 530, 539, 549, 556, 602, 631, 640, 647, 711, 756, 772, 828, 866, 931, 934, 958, 965, 1015, 1056, 1104, 1160, 1181, 1190, 1211, 1214, 1229, 1281, 1286, 1314, 1328, 1368, 1382, 1424, 1450, 1471, 1499, 1584, 1609, 1640, 2287, 3093, 3150, 3157, 3216, 3832
Zero-point energy: 394 kJ/mol
Entropy at 298.15 K (vibrations below 60 cm^-1 counted as 60): 585.3 J/(mol K)
Rotational constants (GHz): 0.569, 0.166, 0.136